Bond dissociation enthalpy by substituent (calculated, isolated molecules, 298.15 K, from a machine-learned potential, ±0.5 kcal/mol):

substituent	molecule	product	bond dissociation enthalpy (kcal/mol)
4-fluorophenyl	O=C(O)Nc1ccc(F)cc1	O=[C]Nc1ccc(F)cc1 + [OH]	109.2
silyl	O=C(O)N[SiH3]	O=[C]N[SiH3] + [OH]	110.2
methoxy	CONC(=O)O	CON[C]=O + [OH]	107.2
nitro	O=C(O)N[N+](=O)[O-]	O=[C]N[N+](=O)[O-] + [OH]	109.5
H	NC(=O)O	N[C]=O + [OH]	109.2